## Calculated electron affinities of radicals (isolated molecules, 298.15 K, ±0.5 kcal/mol)

radical: anion, electron affinity (kcal/mol)
COC(=O)[CH]N=CCS: COC(=O)[CH-]N=CCS, 46.4
COC(=O)CN=CC[S]: COC(=O)CN=CC[S-], 55.9
[C]#Cc1ccc(C)cc1: [C-]#Cc1ccc(C)cc1, 71.4